**Computed proton affinities (isolated molecules, 298.15 K, ±1.9 kJ/mol)**

C=CC(C=O)OC

ion formed: atom; proton affinity (kJ/mol)
C=CC(C=O)[OH+]C: O; 823.1
C=CC(C=[OH+])OC: O; 819.6

CC(=O)C1CC1NN

CC(=O)C1CC1[NH2+]N: N; 933.1
CC(=O)C1CC1N[NH3+]: N; 928.3

CC1(NO)CC1

CC1([NH2+]O)CC1: N; 882.6

CC(C)(C)n1cnnc1

CC(C)(C)n1cn[nH+]c1: N; 958.6

FC(F)(F)CC=CS

FC(F)(F)CC=C[SH2+]: S; 751.2

COC(C)(C)CN

COC(C)(C)C[NH3+]: N; 948.5

N#Cc1ccc(C=O)o1

N#Cc1ccc(C=[OH+])o1: O; 797.3
[NH+]#Cc1ccc(C=O)o1: N; 768.3

CC(C)(N)C#N

CC(C)([NH3+])C#N: N; 855.4
CC(C)(N)C#[NH+]: N; 804.5

FN1CCOC(Cl)C1

F[NH+]1CCOC(Cl)C1: N; 848.4
FN1CC[OH+]C(Cl)C1: O; 752.9

N#CCOCC1CO1

N#CCOCC1C[OH+]1: O; 807.9
[NH+]#CCOCC1CO1: N; 801.7

CC(C)(C)C1CCN1

CC(C)(C)C1CC[NH2+]1: N; 962.1